Heats of reaction, calculated (isolated molecules, 298.15 K, from a machine-learned potential, ±3 kJ/mol)

{"reaction": "COc1nsnc1NN + chlorine, ClCl ⇌ NNc1nsnc1OCCl + hydrogen chloride, Cl", "type": "chlorination of a saturated carbon", "heat_of_reaction_kj_per_mol": -118.3, "delta_g_kj_per_mol": -115.4}
{"reaction": "COc1oc(O)nc1N + chlorine, ClCl ⇌ Nc1nc(O)oc1OCCl + hydrogen chloride, Cl", "type": "chlorination of a saturated carbon", "heat_of_reaction_kj_per_mol": -128.5, "delta_g_kj_per_mol": -124.1}